Calculated electron affinities of radicals (gas phase, 298.15 K, ±0.6 kcal/mol):

radical: anion, electron affinity (kcal/mol)
- CN(C)CC(=O)OC(=O)C[NH]: CN(C)CC(=O)OC(=O)C[NH-], 31.1
- CN(C)CC(=O)OC(=O)[CH]N: CN(C)CC(=O)OC(=O)[CH-]N, 38.5
- CN(C)[CH]C(=O)OC(=O)CN: CN(C)[CH-]C(=O)OC(=O)CN, 42.2
- CN(C)[CH]C(=O)OC(=O)Cc1ccco1: CN(C)[CH-]C(=O)OC(=O)Cc1ccco1, 42.5
- CN(C)[CH]C(=O)OC(=O)COC(F)(F)F: CN(C)[CH-]C(=O)OC(=O)COC(F)(F)F, 46.9
- CN(C)CC(=O)OC(=O)[CH]c1ccco1: CN(C)CC(=O)OC(=O)[CH-]c1ccco1, 50.5
- CN(C)CC(=O)OC(=O)[CH]OC(F)(F)F: CN(C)CC(=O)OC(=O)[CH-]OC(F)(F)F, 63.9